Enthalpies of homolysis, calculated (gas phase, 298.15 K, ±2 kJ/mol)

NCC(=O)SCB(O)O:

bond	radicals formed	enthalpy of homolysis (kJ/mol)
C-S	NCC(=O)[S] + [CH2]B(O)O	311.0
C-S	NC[C]=O + OB(O)C[S]	314.3
C-H	N[CH]C(=O)SCB(O)O + [H]	315.9
C-C	[CH2]N + O=[C]SCB(O)O	321.9
C-N	[NH2] + [CH2]C(=O)SCB(O)O	331.8
C-H	NCC(=O)S[CH]B(O)O + [H]	377.9
C-B	[CH2]SC(=O)CN + O[B]O	419.7
N-H	[NH]CC(=O)SCB(O)O + [H]	423.7
O-H	NCC(=O)SCB([O])O + [H]	487.0
B-O	NCC(=O)SC[B]O + [OH]	628.6

NCSC(=O)CC(=O)O:

bond	radicals formed	enthalpy of homolysis (kJ/mol)
C-S	[CH2]N + O=C(O)CC(=O)[S]	311.3
C-C	NCS[C]=O + [CH2]C(=O)O	319.6
C-S	NC[S] + O=[C]CC(=O)O	323.0
C-N	[NH2] + [CH2]SC(=O)CC(=O)O	347.4
C-C	[CH2]C(=O)SCN + O=[C]O	354.4
C-H	NCSC(=O)[CH]C(=O)O + [H]	382.4
C-H	N[CH]SC(=O)CC(=O)O + [H]	392.3
N-H	[NH]CSC(=O)CC(=O)O + [H]	430.9
C-O	NCSC(=O)C[C]=O + [OH]	454.8
O-H	NCSC(=O)CC([O])=O + [H]	462.7

O=C(CCO)SCBr:

bond	radicals formed	enthalpy of homolysis (kJ/mol)
C-Br	[CH2]SC(=O)CCO + [Br]	259.8
C-S	O=C([S])CCO + [CH2]Br	312.5
C-S	O=[C]CCO + [S]CBr	317.4
C-C	[CH2]C(=O)SCBr + [CH2]O	349.3
C-C	O=[C]SCBr + [CH2]CO	356.7
C-H	O=C([CH]CO)SCBr + [H]	395.5
C-H	O=C(C[CH]O)SCBr + [H]	396.1
C-H	O=C(CCO)S[CH]Br + [H]	399.1
C-O	[CH2]CC(=O)SCBr + [OH]	401.8
O-H	[O]CCC(=O)SCBr + [H]	449.3